Bond strengths of C1CSc2nnsc2C1, computed (gas phase, 298.15 K, ±2 kJ/mol)

bond,radicals formed,bond dissociation enthalpy (kJ/mol)
C-H,[CH]1CSc2nnsc2C1 + [H],414
C-H,[CH]1CCc2snnc2S1 + [H],387
C-H,[CH]1CCSc2nnsc21 + [H],352